**Geometry and vibrations of NCC/C(=N\O)c1ccc(C(F)(F)F)cc1, C10H11F3N2O (computed, isolated molecules, Å, at the energy minimum)**

Frequencies (harmonic, cm-1): 6, 40, 55, 76, 97, 138, 163, 208, 221, 243, 272, 289, 346, 380, 394, 411, 438, 443, 460, 471, 520, 586, 604, 632, 650, 691, 751, 767, 795, 857, 864, 877, 883, 917, 966, 989, 1003, 1037, 1060, 1083, 1097, 1126, 1135, 1173, 1176, 1205, 1213, 1229, 1309, 1327, 1346, 1349, 1362, 1372, 1418, 1426, 1439, 1489, 1521, 1560, 1618, 1663, 1664, 1676, 3035, 3068, 3091, 3126, 3198, 3202, 3218, 3219, 3493, 3580, 3840
Zero-point energy: 5.619 eV
Entropy at 298.15 K (vibrations below 60 cm^-1 counted as 60): 513.9 J/(mol K)
Rotational constants (GHz): 1.214, 0.232, 0.207

27
NCC/C(=N\O)c1ccc(C(F)(F)F)cc1 C10H11F3N2O
O -2.2232 3.0011 0.0087
H -0.5994 -1.5040 -0.3875
C -3.2653 0.1006 -0.0528
C 2.6842 0.4541 0.1509
C 2.6995 -0.9383 0.0764
N -2.7749 -0.9976 0.7822
H -1.8572 -0.2434 -1.6414
C 1.4892 1.1376 0.0212
H -3.5436 -1.4070 1.2958
H -2.6056 1.3563 -1.6527
H -2.1296 -0.6438 1.4787
H -4.0936 -0.2826 -0.6480
H 1.5356 -2.7179 -0.1780
H -2.0671 3.8553 0.4174
F 3.9162 -2.9526 -0.0619
H -3.6354 0.9533 0.5203
C -2.1789 0.5842 -1.0128
C 4.0059 -1.6544 0.2388
C -0.9887 1.1799 -0.3117
H 3.6076 0.9964 0.2971
C 0.3193 -0.9506 -0.2577
H 1.4694 2.2158 0.0666
C 0.2894 0.4417 -0.1817
F 4.9581 -1.1290 -0.5441
C 1.5215 -1.6399 -0.1246
N -0.9938 2.3577 0.2022
F 4.4602 -1.5729 1.4985